Conformers of O=C(N[C@@H]1NC[C@@H]2CCNC[C@@H]2N1)[C@]12CCCCC[C@@H]1OCC2 (computed, isolated molecules, atoms numbered as in the SMILES, hydrogens last, ±0.004 eV)

conformer: shape, energy above the lowest (eV)
- 1: O1-C2-N3-C4 7°; C2-N3-C4-N5 48°; O1-C2-C14-C15 -10°; N3 on C4 equatorial; C8 on C7 axial; C11 on C12 equatorial; C6 on C7 equatorial; N13 on C12 axial; hydrogen bond N3-H···O21 1.95 Å; hydrogen bond N5-H···O1 2.13 Å, 0.000
- 2: O1-C2-N3-C4 -7°; C2-N3-C4-N5 -177°; O1-C2-C14-C15 153°; N3 on C4 equatorial; C8 on C7 axial; C11 on C12 equatorial; C6 on C7 equatorial; N13 on C12 axial; hydrogen bond N13-H···O1 2.16 Å, 0.022
- 3: O1-C2-N3-C4 9°; C2-N3-C4-N5 -171°; O1-C2-C14-C15 157°; N3 on C4 equatorial; C8 on C7 axial; C11 on C12 equatorial; C6 on C7 equatorial; N13 on C12 axial, 0.055
- 4: O1-C2-N3-C4 -2°; C2-N3-C4-N5 -64°; O1-C2-C14-C15 -21°; hydrogen bond N3-H···O21 2.09 Å, 0.084
- 5: O1-C2-N3-C4 -13°; C2-N3-C4-N5 -70°; O1-C2-C14-C15 -133°; N3 on C4 equatorial; C8 on C7 axial; C11 on C12 equatorial; C6 on C7 equatorial; N13 on C12 axial, 0.112